**Vibrations, calculated (isolated molecules, harmonic)**

**CC[C@H]1CC[C@@H](C#N)[C@@H](Br)C1, C9H14BrN**

Vibrational wavenumbers, cm⁻¹: 61, 83, 108, 124, 163, 180, 238, 248, 267, 294, 340, 409, 421, 453, 504, 594, 645, 739, 768, 817, 830, 891, 923, 939, 960, 994, 1029, 1057, 1082, 1106, 1117, 1134, 1165, 1187, 1224, 1243, 1257, 1296, 1304, 1322, 1343, 1354, 1362, 1379, 1397, 1398, 1412, 1420, 1488, 1492, 1496, 1503, 1509, 1517, 2292, 2986, 3024, 3028, 3038, 3038, 3042, 3064, 3079, 3091, 3094, 3100, 3105, 3112, 3122
Zero-point energy: 567 kJ/mol
Entropy at 298.15 K (vibrations below 60 cm^-1 counted as 60): 449.3 J/(mol K)
Rotational constants (GHz): 1.257, 0.460, 0.388

**CC[C@H]1CC[C@@H](C#N)[C@@H](C=O)C1, C10H15NO**

Vibrational wavenumbers, cm⁻¹: 61, 80, 90, 121, 156, 170, 177, 241, 248, 294, 344, 368, 397, 435, 446, 485, 573, 638, 713, 772, 808, 820, 865, 882, 918, 945, 975, 995, 1029, 1046, 1065, 1087, 1108, 1129, 1154, 1168, 1194, 1240, 1256, 1278, 1300, 1309, 1321, 1346, 1366, 1369, 1380, 1391, 1398, 1411, 1418, 1421, 1488, 1494, 1496, 1503, 1509, 1517, 1780, 2290, 2922, 2982, 2994, 3022, 3023, 3029, 3037, 3040, 3063, 3079, 3082, 3086, 3099, 3111, 3120
Zero-point energy: 616 kJ/mol
Entropy at 298.15 K (vibrations below 60 cm^-1 counted as 60): 454.8 J/(mol K)
Rotational constants (GHz): 1.379, 0.647, 0.541

**CC[C@H]1CC[C@H](C(=O)O)C[C@H]1CO, C10H18O3**

Vibrational wavenumbers, cm⁻¹: 26, 57, 69, 118, 145, 159, 198, 201, 235, 263, 268, 288, 307, 356, 421, 425, 488, 499, 547, 587, 606, 666, 754, 763, 802, 836, 882, 902, 938, 943, 980, 1003, 1035, 1051, 1065, 1074, 1082, 1115, 1130, 1137, 1161, 1185, 1205, 1234, 1254, 1268, 1283, 1292, 1305, 1319, 1328, 1348, 1364, 1372, 1380, 1388, 1401, 1410, 1419, 1432, 1461, 1490, 1495, 1503, 1507, 1508, 1516, 1533, 1814, 2990, 3010, 3022, 3026, 3029, 3035, 3040, 3052, 3054, 3061, 3064, 3070, 3091, 3109, 3115, 3116, 3770, 3861
Zero-point energy: 724 kJ/mol
Entropy at 298.15 K (vibrations below 60 cm^-1 counted as 60): 484.2 J/(mol K)
Rotational constants (GHz): 1.293, 0.468, 0.401

**CC[C@H]1CC[C@@H](C(=O)O)C[C@H]1CO, C10H18O3**

Vibrational wavenumbers, cm⁻¹: 29, 54, 80, 97, 125, 182, 204, 218, 230, 258, 271, 290, 329, 353, 395, 419, 490, 533, 547, 597, 598, 660, 740, 755, 815, 823, 884, 903, 927, 951, 987, 1007, 1035, 1046, 1068, 1078, 1099, 1113, 1123, 1133, 1169, 1178, 1189, 1234, 1248, 1269, 1284, 1293, 1308, 1315, 1323, 1350, 1362, 1378, 1379, 1382, 1402, 1415, 1419, 1431, 1459, 1488, 1495, 1498, 1507, 1511, 1522, 1532, 1811, 3002, 3005, 3022, 3030, 3035, 3036, 3040, 3042, 3044, 3050, 3078, 3087, 3088, 3095, 3109, 3115, 3771, 3859
Zero-point energy: 724 kJ/mol
Entropy at 298.15 K (vibrations below 60 cm^-1 counted as 60): 484.1 J/(mol K)
Rotational constants (GHz): 1.169, 0.483, 0.402

**CC[C@H]1CC[C@@H](C(=O)OC)C[C@H]1[N+](=O)[O-], C10H17NO4**

Vibrational wavenumbers, cm⁻¹: 21, 43, 50, 71, 85, 121, 150, 170, 174, 201, 231, 271, 278, 322, 325, 331, 383, 402, 467, 495, 526, 596, 681, 720, 762, 777, 784, 825, 843, 882, 919, 940, 953, 960, 1007, 1036, 1049, 1065, 1078, 1102, 1110, 1157, 1178, 1186, 1196, 1213, 1228, 1264, 1274, 1287, 1306, 1328, 1340, 1350, 1359, 1382, 1383, 1389, 1409, 1414, 1420, 1427, 1480, 1488, 1496, 1497, 1504, 1508, 1510, 1512, 1521, 1605, 1795, 3026, 3036, 3040, 3043, 3053, 3059, 3067, 3072, 3080, 3084, 3097, 3104, 3117, 3123, 3126, 3150, 3182
Zero-point energy: 718 kJ/mol
Entropy at 298.15 K (vibrations below 60 cm^-1 counted as 60): 524.1 J/(mol K)
Rotational constants (GHz): 0.898, 0.370, 0.299

**CC[C@H]1CC[C@@H](C(N)=O)[C@@H](C(=O)O)C1, C10H17NO3**

Vibrational wavenumbers, cm⁻¹: 37, 58, 83, 95, 114, 132, 166, 185, 246, 254, 284, 322, 325, 362, 374, 423, 442, 462, 496, 530, 561, 575, 630, 657, 700, 754, 778, 812, 832, 870, 917, 930, 951, 975, 1003, 1031, 1064, 1087, 1089, 1113, 1125, 1147, 1163, 1169, 1208, 1240, 1257, 1273, 1300, 1309, 1315, 1322, 1342, 1356, 1377, 1384, 1390, 1402, 1410, 1419, 1428, 1488, 1495, 1496, 1504, 1509, 1517, 1628, 1761, 1822, 2976, 3004, 3014, 3019, 3029, 3037, 3054, 3057, 3060, 3071, 3080, 3108, 3114, 3124, 3603, 3738, 3774
Zero-point energy: 707 kJ/mol
Entropy at 298.15 K (vibrations below 60 cm^-1 counted as 60): 497.4 J/(mol K)
Rotational constants (GHz): 0.897, 0.549, 0.408